**Deprotonation enthalpies (computed, isolated molecules, 298.15 K, ±0.6 kcal/mol)**

**NCC1CCN(C(F)(F)F)C(=O)C1**

{"ion_formed": "NCC1[CH-]C(=O)N(C(F)(F)F)CC1", "atom": "C", "deprotonation_enthalpy_kcal_per_mol": 358.2}
{"ion_formed": "[NH-]CC1CCN(C(F)(F)F)C(=O)C1", "atom": "N", "deprotonation_enthalpy_kcal_per_mol": 381.2}

**NC(Cc1ccccc1)C(=O)NC[N+](=O)[O-]**

{"ion_formed": "NC(Cc1ccccc1)C(=O)[N-]C[N+](=O)[O-]", "atom": "N", "deprotonation_enthalpy_kcal_per_mol": 341.1}
{"ion_formed": "NC(Cc1ccccc1)C(=O)N[CH-][N+](=O)[O-]", "atom": "C", "deprotonation_enthalpy_kcal_per_mol": 345.4}
{"ion_formed": "N[C-](Cc1ccccc1)C(=O)NC[N+](=O)[O-]", "atom": "C", "deprotonation_enthalpy_kcal_per_mol": 358.6}